Deprotonation enthalpies, calculated (isolated molecules, 298.15 K, from a machine-learned potential, ±0.03 eV)

**COc1nc2ccc(C(C)=O)cc2[nH]1**

ion formed,atom,deprotonation enthalpy (eV)
COc1nc2ccc(C(C)=O)cc2[n-]1,N,14.424
[CH2-]C(=O)c1ccc2nc(OC)[nH]c2c1,C,15.793

**COc1nc2ccc(C(C)C)cc2[nH]1**

ion formed,atom,deprotonation enthalpy (eV)
COc1nc2ccc(C(C)C)cc2[n-]1,N,14.772

**COc1nc2ccc(C(N)=O)cc2[nH]1**

ion formed,atom,deprotonation enthalpy (eV)
COc1nc2ccc(C(N)=O)cc2[n-]1,N,14.466
COc1nc2ccc(C([NH-])=O)cc2[nH]1,N,15.408